**Calculated reaction energies (isolated molecules, 298.15 K, ±3 kJ/mol)**

reaction: type, reaction enthalpy (kJ/mol), ΔG (kJ/mol)
Nc1ccc(C=CF)cc1 + BrBr -> Nc1ccc(C(Br)C(F)Br)cc1: addition of bromine to the C=C bond, -104, -56
Nc1ccc(C=CF)cc1 + C -> C=CF + Cc1ccc(N)cc1: exchange of groups with methane, 28, 16
Nc1ccc(C=CF)cc1 + O[N+](=O)[O-] -> Nc1ccc(C=CF)cc1[N+](=O)[O-] + O: nitration of the aromatic ring with nitric acid, -136, -129
Nc1ccc(C=CF)cc1 + Br -> Nc1ccc(C(Br)CF)cc1: addition of hydrogen bromide to the C=C bond, -58, -14